## Computed conformers (isolated molecules, atoms numbered as in the SMILES, hydrogens last, from a machine-learned potential, ±0.1 kcal/mol)

### Cc1cc2c(cn1)[C@@H]([C@@H](O[C@@H]1C[C@H](Cl)CCO1)N(C)C)CO2

| conformer | shape | energy above the lowest (kcal/mol) |
| --- | --- | --- |
| 1 | C5-C8-C9-O10 73°; C8-C9-O10-C11 -161°; C9-O10-C11-C12 -173°; C8-C9-N18-C19 -53°; O10 on C11 equatorial; Cl14 on C13 equatorial | 0.00 |
| 2 | C5-C8-C9-O10 76°; C8-C9-O10-C11 -160°; C9-O10-C11-C12 -171°; C8-C9-N18-C19 76°; O10 on C11 equatorial; Cl14 on C13 equatorial | 0.06 |
| 3 | C5-C8-C9-O10 -58°; C8-C9-O10-C11 -107°; C9-O10-C11-C12 -172°; C8-C9-N18-C19 164°; O10 on C11 equatorial; Cl14 on C13 equatorial | 0.58 |
| 4 | C5-C8-C9-O10 -70°; C8-C9-O10-C11 -168°; C9-O10-C11-C12 -175°; C8-C9-N18-C19 78°; O10 on C11 equatorial; Cl14 on C13 equatorial | 1.08 |
| 5 | C5-C8-C9-O10 176°; C8-C9-O10-C11 -133°; C9-O10-C11-C12 -161°; C8-C9-N18-C19 172° | 1.68 |

### Cc1cc2c(cn1)[C@@H]([C@H](O[C@@H]1C[C@@H](Cl)CCO1)N(C)C)CO2

| conformer | shape | energy above the lowest (kcal/mol) |
| --- | --- | --- |
| 1 | C5-C8-C9-O10 -56°; C8-C9-O10-C11 116°; C9-O10-C11-C12 -159°; C8-C9-N18-C19 76°; O10 on C11 axial; Cl14 on C13 equatorial | 0.00 |
| 2 | C5-C8-C9-O10 -67°; C8-C9-O10-C11 132°; C9-O10-C11-C12 -177°; C8-C9-N18-C19 -104°; O10 on C11 axial; Cl14 on C13 equatorial | 2.70 |
| 3 | C5-C8-C9-O10 68°; C8-C9-O10-C11 -65°; C9-O10-C11-C12 -141°; C8-C9-N18-C19 -49°; O10 on C11 axial; Cl14 on C13 equatorial | 4.34 |
| 4 | C5-C8-C9-O10 -64°; C8-C9-O10-C11 -97°; C9-O10-C11-C12 -164°; C8-C9-N18-C19 28°; O10 on C11 axial; Cl14 on C13 equatorial | 5.40 |
| 5 | C5-C8-C9-O10 -57°; C8-C9-O10-C11 111°; C9-O10-C11-C12 -168°; C8-C9-N18-C19 -164° | 5.93 |

### COC[C@@](C#N)(c1nnon1)S(=O)(=O)[C@@H]1CCCNC1

| conformer | shape | energy above the lowest (kcal/mol) |
| --- | --- | --- |
| 1 | C1-O2-C3-C4 -177°; O2-C3-C4-C5 -61°; C3-C4-C7-N8 30°; C3-C4-S12-O13 -57°; C4-S12-C15-C16 -63°; S12 on C15 equatorial | 0.00 |
| 2 | C1-O2-C3-C4 -177°; O2-C3-C4-C5 -60°; C3-C4-C7-N8 -155°; C3-C4-S12-O13 -64°; C4-S12-C15-C16 -141°; S12 on C15 equatorial | 0.44 |
| 3 | C1-O2-C3-C4 -176°; O2-C3-C4-C5 -62°; C3-C4-C7-N8 44°; C3-C4-S12-O13 -21°; C4-S12-C15-C16 -62°; S12 on C15 equatorial | 0.86 |
| 4 | C1-O2-C3-C4 175°; O2-C3-C4-C5 55°; C3-C4-C7-N8 -156°; C3-C4-S12-O13 83°; C4-S12-C15-C16 -67°; S12 on C15 equatorial | 2.38 |
| 5 | C1-O2-C3-C4 109°; O2-C3-C4-C5 -59°; C3-C4-C7-N8 -143°; C3-C4-S12-O13 72°; C4-S12-C15-C16 78°; S12 on C15 equatorial | 2.90 |